Heats of reaction (calculated, isolated molecules, 298.15 K, ±0.02 eV)

reaction: ΔH (eV)
Oc1conn1 + nitric acid, O[N+](=O)[O-] → O=[N+]([O-])c1onnc1O + water, O: -0.895
Oc1conn1 + chlorine, ClCl → Oc1nnoc1Cl + hydrogen chloride, Cl: -1.014